# Computed tautomeric equilibria (gas phase, 298.15 K, from a machine-learned potential, ±0.02 eV)

{"tautomer_a": "N=C(O)c1cc(C(F)(F)F)on1", "tautomer_b": "NC(=O)c1cc(C(F)(F)F)on1", "delta_h_a_to_b_ev": -0.563, "delta_g_a_to_b_ev": -0.588}